**Calculated reaction energies (gas phase, 298.15 K, machine-learned potential, ±0.5 kcal/mol)**

reaction: heat of reaction (kcal/mol)
CC=C(C)Br + Cl (hydrogen chloride) ⇌ CCC(C)(Cl)Br: -12.7
CC=C(C)Br + O (water) ⇌ CCC(C)(O)Br: -13.9
CC=C(C)Br + ClCl (chlorine) ⇌ CC(Br)=CCCl + Cl (hydrogen chloride): -26.8
CC=C(C)Br + ClCl (chlorine) ⇌ CC=C(Br)CCl + Cl (hydrogen chloride): -26.1
CC=C(C)[N+](=O)[O-] + ClCl (chlorine) ⇌ CC(=CCCl)[N+](=O)[O-] + Cl (hydrogen chloride): -25.1
CC=C(C)[N+](=O)[O-] + Br (hydrogen bromide) ⇌ CC(Br)C(C)[N+](=O)[O-]: -16.0
CC=C(C)[N+](=O)[O-] + [H][H] (hydrogen) ⇌ CCC(C)[N+](=O)[O-]: -29.5
CC=C(C)[N+](=O)[O-] + O (water) ⇌ CCC(C)(O)[N+](=O)[O-]: -15.9